Bond lengths and angles of CO[C@H]1C[C@H](F)N[C@@]1(OC(=O)n1cnnn1)[C@@H](C=O)NC#N, calculated (gas phase, atoms numbered as in the SMILES, hydrogens last)

{"bond": "C1-O2", "length_angstrom": 1.417}
{"bond": "O2-C3", "length_angstrom": 1.410}
{"bond": "C3-C4", "length_angstrom": 1.539}
{"bond": "C4-C5", "length_angstrom": 1.515}
{"bond": "C5-F6", "length_angstrom": 1.408}
{"bond": "C5-N7", "length_angstrom": 1.416}
{"bond": "N7-C8", "length_angstrom": 1.410}
{"bond": "C8-O9", "length_angstrom": 1.490}
{"bond": "O9-C10", "length_angstrom": 1.318}
{"bond": "C10=O11", "length_angstrom": 1.196}
{"bond": "C10-N12", "length_angstrom": 1.419}
{"bond": "N12:C13", "length_angstrom": 1.352}
{"bond": "C13:N14", "length_angstrom": 1.303}
{"bond": "N14:N15", "length_angstrom": 1.375}
{"bond": "N15:N16", "length_angstrom": 1.279}
{"bond": "C8-C17", "length_angstrom": 1.530}
{"bond": "C17-C18", "length_angstrom": 1.520}
{"bond": "C18=O19", "length_angstrom": 1.205}
{"bond": "C17-N20", "length_angstrom": 1.448}
{"bond": "N20-C21", "length_angstrom": 1.337}
{"bond": "C21#N22", "length_angstrom": 1.161}
{"bond": "C8-C3", "length_angstrom": 1.549}
{"bond": "N16:N12", "length_angstrom": 1.359}

{"angle": "C1-O2-C3", "value_degrees": 111.8}
{"angle": "O2-C3-C4", "value_degrees": 112.9}
{"angle": "O2-C3-C8", "value_degrees": 108.8}
{"angle": "C4-C3-C8", "value_degrees": 104.4}
{"angle": "C3-C4-C5", "value_degrees": 104.6}
{"angle": "C4-C5-F6", "value_degrees": 108.7}
{"angle": "C4-C5-N7", "value_degrees": 103.6}
{"angle": "F6-C5-N7", "value_degrees": 111.6}
{"angle": "C5-N7-C8", "value_degrees": 110.1}
{"angle": "N7-C8-O9", "value_degrees": 115.1}
{"angle": "N7-C8-C17", "value_degrees": 113.4}
{"angle": "N7-C8-C3", "value_degrees": 104.1}
{"angle": "O9-C8-C17", "value_degrees": 106.4}
{"angle": "O9-C8-C3", "value_degrees": 102.8}